# Conformers (calculated, isolated molecules, atoms numbered as in the SMILES, hydrogens last, ±0.004 eV)

## O=C1C=CC=C[C@@H]1Cc1ccccc1

conformer: shape | ΔE (eV)
1: C6-C7-C8-C9 -65°; C7-C8-C9-C10 -90° | 0.000
2: C6-C7-C8-C9 64°; C7-C8-C9-C10 77° | 0.008

## CN(CF)c1cnc(COC(=O)CN(C)c2nsc(C#N)n2)nn1

1: C1-N2-C3-F4 75°; C1-N2-C5-C6 -175°; N7-C8-C9-O10 38°; C8-C9-O10-C11 59°; C9-O10-C11-O12 5° | 0.000
2: C1-N2-C3-F4 85°; C1-N2-C5-C6 -165°; N7-C8-C9-O10 -64°; C8-C9-O10-C11 101°; C9-O10-C11-O12 5° | 0.006
3: C1-N2-C3-F4 70°; C1-N2-C5-C6 10°; N7-C8-C9-O10 -178°; C8-C9-O10-C11 -73°; C9-O10-C11-O12 -9° | 0.104
4: C1-N2-C3-F4 -86°; C1-N2-C5-C6 163°; N7-C8-C9-O10 24°; C8-C9-O10-C11 63°; C9-O10-C11-O12 5° | 0.116
5: C1-N2-C3-F4 69°; C1-N2-C5-C6 9°; N7-C8-C9-O10 70°; C8-C9-O10-C11 -174°; C9-O10-C11-O12 0° | 0.162